**Computed bond dissociation enthalpies (gas phase, 298.15 K, from a machine-learned potential, ±0.02 eV)**

O=C(COc1ccccc1)SCC1CO1:

{"bond": "C-H", "radicals_formed": "O=C(COc1cc[c]cc1)SCC1CO1 + [H]", "bond_dissociation_enthalpy_ev": 4.935}
{"bond": "C-H", "radicals_formed": "O=C(COc1c[c]ccc1)SCC1CO1 + [H]", "bond_dissociation_enthalpy_ev": 4.887}
{"bond": "C-H", "radicals_formed": "O=C(COc1[c]cccc1)SCC1CO1 + [H]", "bond_dissociation_enthalpy_ev": 4.883}
{"bond": "C-H", "radicals_formed": "O=C(COc1ccccc1)SCC1[CH]O1 + [H]", "bond_dissociation_enthalpy_ev": 4.520}
{"bond": "C-H", "radicals_formed": "O=C(COc1ccccc1)SC[C]1CO1 + [H]", "bond_dissociation_enthalpy_ev": 4.501}
{"bond": "C-O", "radicals_formed": "[O]CC(=O)SCC1CO1 + [c]1ccccc1", "bond_dissociation_enthalpy_ev": 4.421}
{"bond": "C-H", "radicals_formed": "O=C(COc1ccccc1)S[CH]C1CO1 + [H]", "bond_dissociation_enthalpy_ev": 4.084}
{"bond": "C-C", "radicals_formed": "[CH2]SC(=O)COc1ccccc1 + [CH]1CO1", "bond_dissociation_enthalpy_ev": 3.934}
{"bond": "C-H", "radicals_formed": "O=C([CH]Oc1ccccc1)SCC1CO1 + [H]", "bond_dissociation_enthalpy_ev": 3.865}
{"bond": "C-C", "radicals_formed": "O=[C]SCC1CO1 + [CH2]Oc1ccccc1", "bond_dissociation_enthalpy_ev": 3.435}
{"bond": "C-S", "radicals_formed": "O=[C]COc1ccccc1 + [S]CC1CO1", "bond_dissociation_enthalpy_ev": 3.352}
{"bond": "C-S", "radicals_formed": "O=C([S])COc1ccccc1 + [CH2]C1CO1", "bond_dissociation_enthalpy_ev": 3.285}
{"bond": "C-O", "radicals_formed": "[CH2]C(=O)SCC1CO1 + [O]c1ccccc1", "bond_dissociation_enthalpy_ev": 2.601}

CC(=O)NNC1CC(Oc2ncc(Cl)cn2)C1:

{"bond": "C-H", "radicals_formed": "CC(=O)NNC1CC(Oc2n[c]c(Cl)cn2)C1 + [H]", "bond_dissociation_enthalpy_ev": 4.667}
{"bond": "C-O", "radicals_formed": "CC(=O)NNC1CC([O])C1 + Clc1cn[c]nc1", "bond_dissociation_enthalpy_ev": 4.623}
{"bond": "C-H", "radicals_formed": "CC(=O)NNC1[CH]C(Oc2ncc(Cl)cn2)C1 + [H]", "bond_dissociation_enthalpy_ev": 4.429}
{"bond": "C-H", "radicals_formed": "CC(=O)NNC1C[C](Oc2ncc(Cl)cn2)C1 + [H]", "bond_dissociation_enthalpy_ev": 4.341}
{"bond": "C-H", "radicals_formed": "[CH2]C(=O)NNC1CC(Oc2ncc(Cl)cn2)C1 + [H]", "bond_dissociation_enthalpy_ev": 4.274}
{"bond": "C-Cl", "radicals_formed": "CC(=O)NNC1CC(Oc2nc[c]cn2)C1 + [Cl]", "bond_dissociation_enthalpy_ev": 4.236}
{"bond": "C-H", "radicals_formed": "CC(=O)NN[C]1CC(Oc2ncc(Cl)cn2)C1 + [H]", "bond_dissociation_enthalpy_ev": 4.202}
{"bond": "C-C", "radicals_formed": "[CH3] + O=[C]NNC1CC(Oc2ncc(Cl)cn2)C1", "bond_dissociation_enthalpy_ev": 3.879}
{"bond": "C-O", "radicals_formed": "CC(=O)NNC1C[CH]C1 + [O]c1ncc(Cl)cn1", "bond_dissociation_enthalpy_ev": 3.641}
{"bond": "N-H", "radicals_formed": "CC(=O)N[N]C1CC(Oc2ncc(Cl)cn2)C1 + [H]", "bond_dissociation_enthalpy_ev": 3.567}
{"bond": "N-H", "radicals_formed": "CC(=O)[N]NC1CC(Oc2ncc(Cl)cn2)C1 + [H]", "bond_dissociation_enthalpy_ev": 3.505}
{"bond": "C-N", "radicals_formed": "C[C]=O + [NH]NC1CC(Oc2ncc(Cl)cn2)C1", "bond_dissociation_enthalpy_ev": 3.425}
{"bond": "N-N", "radicals_formed": "CC([NH])=O + [NH]C1CC(Oc2ncc(Cl)cn2)C1", "bond_dissociation_enthalpy_ev": 3.265}
{"bond": "C-N", "radicals_formed": "CC(=O)N[NH] + Clc1cnc(OC2C[CH]C2)nc1", "bond_dissociation_enthalpy_ev": 3.079}

COC(=O)OCC#N:

{"bond": "C-C", "radicals_formed": "[CH2]OC(=O)OC + [C]#N", "bond_dissociation_enthalpy_ev": 4.954}
{"bond": "C-O", "radicals_formed": "C[O] + N#CCO[C]=O", "bond_dissociation_enthalpy_ev": 4.519}
{"bond": "C-O", "radicals_formed": "CO[C]=O + N#CC[O]", "bond_dissociation_enthalpy_ev": 4.431}
{"bond": "C-H", "radicals_formed": "[CH2]OC(=O)OCC#N + [H]", "bond_dissociation_enthalpy_ev": 4.361}
{"bond": "C-H", "radicals_formed": "COC(=O)O[CH]C#N + [H]", "bond_dissociation_enthalpy_ev": 3.938}
{"bond": "C-O", "radicals_formed": "[CH3] + N#CCOC([O])=O", "bond_dissociation_enthalpy_ev": 3.922}
{"bond": "C-O", "radicals_formed": "COC([O])=O + [CH2]C#N", "bond_dissociation_enthalpy_ev": 3.315}

CC(=O)c1cocc1Cc1ccccc1:

{"bond": "C-H", "radicals_formed": "CC(=O)c1co[c]c1Cc1ccccc1 + [H]", "bond_dissociation_enthalpy_ev": 5.238}
{"bond": "C-H", "radicals_formed": "CC(=O)c1[c]occ1Cc1ccccc1 + [H]", "bond_dissociation_enthalpy_ev": 5.147}
{"bond": "C-H", "radicals_formed": "CC(=O)c1cocc1Cc1cc[c]cc1 + [H]", "bond_dissociation_enthalpy_ev": 4.896}
{"bond": "C-H", "radicals_formed": "CC(=O)c1cocc1Cc1[c]cccc1 + [H]", "bond_dissociation_enthalpy_ev": 4.892}
{"bond": "C-H", "radicals_formed": "CC(=O)c1cocc1Cc1c[c]ccc1 + [H]", "bond_dissociation_enthalpy_ev": 4.881}
{"bond": "C-C", "radicals_formed": "C[C]=O + [c]1cocc1Cc1ccccc1", "bond_dissociation_enthalpy_ev": 4.615}
{"bond": "C-C", "radicals_formed": "CC(=O)c1[c]coc1 + [CH2]c1ccccc1", "bond_dissociation_enthalpy_ev": 4.317}
{"bond": "C-H", "radicals_formed": "[CH2]C(=O)c1cocc1Cc1ccccc1 + [H]", "bond_dissociation_enthalpy_ev": 4.196}
{"bond": "C-C", "radicals_formed": "[CH2]c1cocc1C(C)=O + [c]1ccccc1", "bond_dissociation_enthalpy_ev": 4.012}
{"bond": "C-C", "radicals_formed": "[CH3] + O=[C]c1cocc1Cc1ccccc1", "bond_dissociation_enthalpy_ev": 3.689}
{"bond": "C-H", "radicals_formed": "CC(=O)c1cocc1[CH]c1ccccc1 + [H]", "bond_dissociation_enthalpy_ev": 3.619}

O=C(O)C1C2CC21:

{"bond": "C-H", "radicals_formed": "O=C(O)C1[C]2CC21 + [H]", "bond_dissociation_enthalpy_ev": 4.977}
{"bond": "O-H", "radicals_formed": "[O]C(=O)C1C2CC21 + [H]", "bond_dissociation_enthalpy_ev": 4.766}
{"bond": "C-O", "radicals_formed": "O=[C]C1C2CC12 + [OH]", "bond_dissociation_enthalpy_ev": 4.749}
{"bond": "C-H", "radicals_formed": "O=C(O)C1C2[CH]C21 + [H]", "bond_dissociation_enthalpy_ev": 4.411}
{"bond": "C-H", "radicals_formed": "O=C(O)[C]1C2CC12 + [H]", "bond_dissociation_enthalpy_ev": 4.244}
{"bond": "C-C", "radicals_formed": "O=[C]O + [CH]1C2CC12", "bond_dissociation_enthalpy_ev": 4.083}

CC12CCCCCC1C(C#N)C2:

{"bond": "C-C", "radicals_formed": "CC12C[CH]C1CCCCC2 + [C]#N", "bond_dissociation_enthalpy_ev": 5.303}
{"bond": "C-H", "radicals_formed": "CC12[CH]C(C#N)C1CCCCC2 + [H]", "bond_dissociation_enthalpy_ev": 4.420}
{"bond": "C-H", "radicals_formed": "[CH2]C12CCCCCC1C(C#N)C2 + [H]", "bond_dissociation_enthalpy_ev": 4.399}
{"bond": "C-H", "radicals_formed": "CC12CC[CH]CCC1C(C#N)C2 + [H]", "bond_dissociation_enthalpy_ev": 4.285}
{"bond": "C-H", "radicals_formed": "CC12CCC[CH]CC1C(C#N)C2 + [H]", "bond_dissociation_enthalpy_ev": 4.256}
{"bond": "C-H", "radicals_formed": "CC12CCCC[CH]C1C(C#N)C2 + [H]", "bond_dissociation_enthalpy_ev": 4.248}
{"bond": "C-H", "radicals_formed": "CC12CCCCC[C]1C(C#N)C2 + [H]", "bond_dissociation_enthalpy_ev": 4.235}
{"bond": "C-H", "radicals_formed": "CC12C[CH]CCCC1C(C#N)C2 + [H]", "bond_dissociation_enthalpy_ev": 4.227}
{"bond": "C-H", "radicals_formed": "CC12[CH]CCCCC1C(C#N)C2 + [H]", "bond_dissociation_enthalpy_ev": 4.220}
{"bond": "C-H", "radicals_formed": "CC12CCCCCC1[C](C#N)C2 + [H]", "bond_dissociation_enthalpy_ev": 3.973}
{"bond": "C-C", "radicals_formed": "[CH3] + N#CC1C[C]2CCCCCC21", "bond_dissociation_enthalpy_ev": 3.814}